**Computed bond dissociation enthalpies (gas phase, 298.15 K, ±1.8 kJ/mol)**

**COCC(=O)Cl**

bond: radicals formed | bond dissociation enthalpy (kJ/mol)
C-H: [CH2]OCC(=O)Cl + [H] (hydrogen atom) | 409.1
C-O: [CH3] (methyl radical) + [O]CC(=O)Cl | 359.5
C-H: CO[CH]C(=O)Cl + [H] (hydrogen atom) | 356.6
C-Cl: COC[C]=O + [Cl] (chlorine atom) | 351.4
C-C: [CH2]OC + O=[C]Cl | 341.6
C-O: C[O] (methoxy radical) + [CH2]C(=O)Cl | 332.0

**N#CCC(=O)Cl**

C-C: [C]#N + [CH2]C(=O)Cl | 461.1
C-H: N#C[CH]C(=O)Cl + [H] (hydrogen atom) | 379.0
C-Cl: N#CC[C]=O + [Cl] (chlorine atom) | 347.7
C-C: [CH2]C#N + O=[C]Cl | 309.6

**N#CCCC(=O)Cl**

C-C: [C]#N + [CH2]CC(=O)Cl | 499.0
C-H: N#CC[CH]C(=O)Cl + [H] (hydrogen atom) | 398.6
C-H: N#C[CH]CC(=O)Cl + [H] (hydrogen atom) | 392.8
C-C: [CH2]CC#N + O=[C]Cl | 361.6
C-Cl: N#CCC[C]=O + [Cl] (chlorine atom) | 351.9
C-C: [CH2]C#N + [CH2]C(=O)Cl | 324.3

**O=C(Cl)CB(O)O**

B-O: O=C(Cl)C[B]O + [OH] (hydroxyl radical) | 631.2
O-H: [O]B(O)CC(=O)Cl + [H] (hydrogen atom) | 492.0
C-B: [CH2]C(=O)Cl + O[B]O | 430.2
C-H: O=C(Cl)[CH]B(O)O + [H] (hydrogen atom) | 390.1
C-C: O=[C]Cl + [CH2]B(O)O | 359.9
C-Cl: O=[C]CB(O)O + [Cl] (chlorine atom) | 352.7

**O=C(Cl)CBr**

C-H: O=C(Cl)[CH]Br + [H] (hydrogen atom) | 380.4
C-C: O=[C]Cl + [CH2]Br | 339.5
C-Cl: O=[C]CBr + [Cl] (chlorine atom) | 337.9
C-Br: [CH2]C(=O)Cl + [Br] (bromine atom) | 255.0

**O=C(Cl)CC1CO1**

C-H: O=C(Cl)CC1[CH]O1 + [H] (hydrogen atom) | 435.0
C-H: O=C(Cl)C[C]1CO1 + [H] (hydrogen atom) | 434.7
C-H: O=C(Cl)[CH]C1CO1 + [H] (hydrogen atom) | 384.2
C-C: [CH2]C(=O)Cl + [CH]1CO1 | 379.7
C-Cl: O=[C]CC1CO1 + [Cl] (chlorine atom) | 352.6
C-C: O=[C]Cl + [CH2]C1CO1 | 349.3